**Computed geometry and vibrations (isolated molecules, Å, at the energy minimum)**

CC(=O)CC/C(O)=C/[Si](C)(C)C, C9H18O2Si:

30
CC(=O)CC/C(O)=C/[Si](C)(C)C C9H18O2Si
Si 1.024 1.784 -1.347
H -1.907 -4.180 2.953
C -0.119 0.320 -1.265
H -0.327 -0.268 -2.152
H 0.785 4.212 -0.898
H -0.308 3.257 0.113
C -1.670 -1.259 -0.063
H -0.950 -3.260 4.133
C 0.115 3.349 -0.887
H -1.029 0.162 1.729
C -1.050 -3.517 3.084
H 3.144 2.406 -0.217
O -0.561 0.617 1.011
H -1.637 -3.353 0.491
H -0.071 -2.593 0.555
H -0.170 -4.055 2.736
C 1.646 1.915 -3.107
H -2.631 -0.940 0.351
C 2.472 1.547 -0.188
H 3.048 0.659 -0.455
H -0.701 3.548 -1.582
H 0.818 2.034 -3.808
H 2.116 1.425 0.835
C -0.746 -0.075 -0.146
C -1.131 -2.426 0.768
C -1.268 -2.276 2.265
H 2.203 1.022 -3.397
O -1.552 -1.216 2.790
H -1.850 -1.611 -1.076
H 2.308 2.773 -3.226

Frequencies (harmonic, cm-1): 26, 40, 72, 80, 85, 115, 150, 152, 167, 168, 171, 194, 206, 226, 237, 264, 306, 352, 429, 461, 523, 596, 628, 660, 677, 696, 700, 704, 726, 767, 772, 793, 800, 828, 863, 867, 880, 918, 948, 999, 1038, 1081, 1150, 1190, 1216, 1252, 1280, 1282, 1289, 1350, 1376, 1386, 1401, 1412, 1452, 1456, 1463, 1464, 1468, 1472, 1473, 1479, 1481, 1487, 1700, 1761, 3024, 3026, 3027, 3029, 3040, 3047, 3071, 3106, 3106, 3107, 3109, 3116, 3118, 3119, 3121, 3155, 3168, 3625
Zero-point energy: 6.895 eV
Entropy at 298.15 K (vibrations below 60 cm^-1 counted as 60): 542.3 J/(mol K)
Rotational constants (GHz): 1.748, 0.334, 0.326

CC(=O)CC/C(O)=C\[Si](C)(C)C, C9H18O2Si:

30
CC(=O)CC/C(O)=C\[Si](C)(C)C C9H18O2Si
Si 2.155 0.164 0.492
C -3.285 -0.455 -0.585
H 1.087 0.535 -1.745
H 3.187 2.417 0.395
C 3.711 -0.735 1.003
H 2.510 2.098 1.994
O -3.730 -0.530 0.545
H -1.319 -0.827 -1.269
H -0.346 1.267 -0.052
C -4.122 -0.822 -1.778
C 0.749 -0.627 1.401
H 1.873 -1.040 -1.659
H 4.589 -0.316 0.510
H 1.451 2.557 0.666
C 1.965 0.007 -1.369
H 0.990 -1.399 2.128
H -2.359 -0.808 1.745
H 3.866 -0.663 2.080
H -4.366 0.084 -2.334
H -1.946 0.744 -1.687
H 3.654 -1.794 0.745
C -0.563 -0.372 1.274
H 2.838 0.421 -1.878
C 2.339 1.977 0.923
O -1.464 -1.050 2.030
H -1.836 1.287 0.872
C -1.148 0.638 0.325
H -3.562 -1.472 -2.450
H -5.037 -1.308 -1.457
C -1.881 0.022 -0.869

Frequencies (harmonic, cm-1): 26, 48, 64, 84, 99, 109, 144, 154, 163, 169, 178, 201, 215, 231, 236, 275, 303, 390, 416, 454, 487, 582, 626, 657, 674, 684, 693, 698, 714, 765, 771, 788, 827, 837, 862, 862, 881, 921, 946, 997, 1045, 1082, 1170, 1206, 1219, 1260, 1284, 1287, 1294, 1306, 1371, 1386, 1409, 1431, 1452, 1457, 1460, 1461, 1469, 1470, 1473, 1478, 1487, 1488, 1698, 1761, 3022, 3024, 3027, 3030, 3046, 3048, 3071, 3102, 3105, 3107, 3110, 3111, 3112, 3118, 3125, 3127, 3168, 3643
Zero-point energy: 6.896 eV
Entropy at 298.15 K (vibrations below 60 cm^-1 counted as 60): 541.3 J/(mol K)
Rotational constants (GHz): 1.537, 0.371, 0.341

C[C@@H]1CCCC[C@@H]2C[C@@H]2N1, C9H17N:

27
C[C@@H]1CCCC[C@@H]2C[C@@H]2N1 C9H17N
H 1.789 -0.930 -0.012
H -1.675 1.440 1.574
C 1.607 0.056 -0.450
H 1.713 -0.092 2.414
C 0.501 -0.084 -1.497
H 0.212 -1.058 -3.410
C 1.378 1.096 0.656
C 0.970 -0.985 -2.629
H 1.883 -0.601 -3.080
H 0.663 1.844 0.306
C -1.464 0.442 1.207
H -2.626 -1.379 0.736
H -0.189 -1.233 1.413
C -2.636 -0.303 0.630
C -0.371 -0.292 1.931
H -0.694 -0.539 2.945
H 2.514 0.325 -0.997
H -1.244 -1.109 -1.689
H 2.311 1.634 0.833
H 0.775 1.360 2.693
N -0.728 -0.656 -0.946
C 0.915 0.528 1.997
C -1.595 0.276 -0.284
H 0.304 0.920 -1.907
H -3.611 0.160 0.656
H 1.168 -1.988 -2.249
H -1.871 1.168 -0.842

Frequencies (harmonic, cm-1): 117, 154, 203, 222, 240, 249, 319, 331, 365, 433, 457, 482, 516, 579, 733, 758, 794, 825, 832, 864, 874, 917, 963, 986, 998, 1026, 1049, 1052, 1075, 1090, 1112, 1130, 1144, 1168, 1192, 1204, 1226, 1238, 1256, 1276, 1312, 1336, 1342, 1376, 1380, 1393, 1397, 1410, 1420, 1438, 1475, 1482, 1488, 1498, 1500, 1503, 1508, 1517, 2930, 3017, 3020, 3031, 3032, 3040, 3055, 3067, 3070, 3074, 3093, 3104, 3124, 3139, 3143, 3235, 3521
Zero-point energy: 6.814 eV
Entropy at 298.15 K (vibrations below 60 cm^-1 counted as 60): 392.0 J/(mol K)
Rotational constants (GHz): 1.747, 1.258, 0.828

C[C@@H]1CCCC[C@H]2C[C@H]2N1, C9H17N:

27
C[C@@H]1CCCC[C@H]2C[C@H]2N1 C9H17N
C -0.141 -2.068 -1.942
H 0.677 -2.734 -2.219
H 0.006 2.215 0.469
H 0.710 -1.425 0.581
C -2.390 1.027 0.478
N -0.654 0.252 -1.156
C -0.023 1.604 1.372
C 1.288 -0.943 -0.212
C 1.341 0.947 1.574
C -1.483 -0.056 -0.028
H 2.052 -1.664 -0.509
H -0.222 2.278 2.208
H -1.227 0.371 -1.982
H 1.996 1.078 -0.467
H -3.368 0.745 0.836
H -0.738 -2.572 -1.181
C -1.173 0.635 1.272
H 3.004 0.087 0.564
H -2.339 1.976 -0.039
H 1.016 -0.293 -2.218
C 0.396 -0.732 -1.431
H 1.267 0.184 2.356
H -1.872 -1.067 0.056
H -0.768 -1.921 -2.823
H -1.353 0.047 2.164
C 1.966 0.325 0.325
H 2.031 1.704 1.951

Frequencies (harmonic, cm-1): 110, 177, 189, 201, 234, 260, 324, 330, 350, 410, 470, 483, 536, 586, 737, 755, 802, 819, 855, 859, 870, 894, 956, 975, 1008, 1024, 1040, 1054, 1070, 1090, 1106, 1129, 1144, 1152, 1183, 1201, 1234, 1242, 1262, 1286, 1305, 1343, 1358, 1374, 1387, 1395, 1396, 1407, 1419, 1437, 1474, 1478, 1488, 1492, 1493, 1499, 1509, 1514, 3010, 3016, 3023, 3028, 3030, 3031, 3059, 3067, 3074, 3086, 3086, 3107, 3110, 3140, 3146, 3233, 3518
Zero-point energy: 6.815 eV
Entropy at 298.15 K (vibrations below 60 cm^-1 counted as 60): 392.5 J/(mol K)
Rotational constants (GHz): 1.697, 1.330, 0.846

O=C(O)[C@@H](NCCl)c1ccc(Cl)cc1, C9H9Cl2NO2:

23
O=C(O)[C@@H](NCCl)c1ccc(Cl)cc1 C9H9Cl2NO2
C 0.244 -1.169 -0.394
C 0.817 2.591 -0.315
C 0.201 2.921 0.883
H 2.981 -2.057 0.988
H -1.005 -2.774 -0.202
C -0.393 0.630 1.247
C -0.407 1.951 1.671
C 0.226 0.277 0.049
Cl 0.178 4.572 1.402
H -2.951 -1.845 -1.119
H 0.633 -1.208 -1.421
C 0.825 1.263 -0.726
O 2.425 -1.457 0.475
O 0.924 -3.051 0.956
H 1.274 3.363 -0.916
H 1.299 0.996 -1.661
C 1.203 -2.005 0.433
H -0.876 -0.135 1.841
N -1.069 -1.770 -0.296
H -0.884 2.232 2.598
H -2.118 -0.267 -1.238
Cl -1.525 -1.715 -3.001
C -2.001 -1.345 -1.255

Frequencies (harmonic, cm-1): 23, 35, 47, 64, 88, 150, 162, 186, 276, 321, 343, 365, 415, 443, 452, 484, 546, 560, 621, 637, 650, 670, 722, 742, 757, 840, 845, 876, 924, 965, 987, 1005, 1036, 1101, 1120, 1123, 1185, 1194, 1207, 1235, 1249, 1303, 1308, 1321, 1326, 1366, 1406, 1442, 1494, 1514, 1532, 1626, 1647, 1816, 2986, 3115, 3184, 3191, 3193, 3214, 3214, 3558, 3772
Zero-point energy: 4.660 eV
Entropy at 298.15 K (vibrations below 60 cm^-1 counted as 60): 491.8 J/(mol K)
Rotational constants (GHz): 0.791, 0.287, 0.240